Molecules in contact (calculated, gas phase, best geometry found, against the relaxed molecules far apart, ±0.4 kJ/mol)

pair,energy gained on contact (kJ/mol)
benzene (c1ccccc1) with hydrogen ([H][H]),4
fluoromethane (CF) with carbon disulfide (S=C=S),6
trimethylamine (CN(C)C) with chlorobenzene (Clc1ccccc1),13
COCN=C=S with fluoroform (FC(F)F),16
CO[C@@H](O)C[SiH3] with methyl formate (COC=O),24
CCO[SiH2]CCl with acetamide (CC(N)=O),36
C=C[C@@H](O)[SiH3] with c1cnc[nH]1,38
hydroxide ([OH-]) with water (O),112